Calculated proton affinities (gas phase, 298.15 K, from a machine-learned potential, ±0.5 kcal/mol):

O=CC=CCC=O:

{"ion_formed": "O=CCC=CC=[OH+]", "atom": "O", "proton_affinity_kcal_per_mol": 196.4}

CN=C(Cl)C[N+](=O)[O-]:

{"ion_formed": "C[NH+]=C(Cl)C[N+](=O)[O-]", "atom": "N", "proton_affinity_kcal_per_mol": 206.3}

OB(O)c1ncsn1:

{"ion_formed": "OB(O)c1nsc[nH+]1", "atom": "N", "proton_affinity_kcal_per_mol": 211.7}
{"ion_formed": "OB(O)c1ncs[nH+]1", "atom": "N", "proton_affinity_kcal_per_mol": 207.2}